Computed reaction enthalpies from bond strengths (isolated molecules, 298.15 K, bond dissociation enthalpies in kcal/mol, machine-learned potential, ±0.5 kcal/mol)

Fc1ccc(-c2cnco2)cc1 + bromine, BrBr → Brc1cnco1 + Fc1ccc(Br)cc1: ΔH 6.8 kcal/mol
  broken: C-C in Fc1ccc(-c2cnco2)cc1 129.3, Br-Br in bromine, BrBr 46.0
  formed: C-Br in Brc1cnco1 86.3, C-Br in Fc1ccc(Br)cc1 82.2

CCCC=NCOC + hydrogen, [H][H] → CCC=NCOC + methane, C: ΔH -13.2 kcal/mol
  broken: C-C in CCCC=NCOC 89.1, H-H in hydrogen, [H][H] 104.1
  formed: C-H in CCC=NCOC 101.7, C-H in methane, C 104.7